Conformers of CC(=O)CNC(=O)NCC(N)=O (calculated, isolated molecules, atoms numbered as in the SMILES, hydrogens last, ±0.4 kJ/mol):

| conformer | shape | relative energy (kJ/mol) |
| --- | --- | --- |
| 1 | C1-C2-C4-N5 -175°; C2-C4-N5-C6 -158°; C4-N5-C6-O7 -8°; N5-C6-N8-C9 175°; C6-N8-C9-C10 -79°; hydrogen bond N11-H···O7 2.02 Å | 0.00 |
| 2 | C1-C2-C4-N5 -170°; C2-C4-N5-C6 62°; C4-N5-C6-O7 23°; N5-C6-N8-C9 170°; C6-N8-C9-C10 -87°; hydrogen bond N11-H···O3 2.17 Å | 2.97 |
| 3 | C1-C2-C4-N5 -166°; C2-C4-N5-C6 63°; C4-N5-C6-O7 21°; N5-C6-N8-C9 -10°; C6-N8-C9-C10 86°; hydrogen bond N11-H···O3 2.23 Å | 5.41 |
| 4 | C1-C2-C4-N5 175°; C2-C4-N5-C6 154°; C4-N5-C6-O7 11°; N5-C6-N8-C9 -169°; C6-N8-C9-C10 154° | 5.43 |